## Calculated geometry (gas phase, Å, at the energy minimum)

### C=C[C@@H]1NCO[C@]1(S)O[C@H](C=O)NC(=O)COC(F)(F)F, C10H13F3N2O5S

Rotational constants (GHz): 0.470, 0.134, 0.123

34
C=C[C@@H]1NCO[C@]1(S)O[C@H](C=O)NC(=O)COC(F)(F)F C10H13F3N2O5S
S -1.931 0.043 2.485
H 0.745 -0.105 2.033
C -2.678 1.190 -0.837
H -1.918 0.998 -1.584
O 2.982 1.194 1.464
C -1.213 1.176 1.255
C 2.288 -4.565 -1.232
C 1.928 1.262 0.892
O -0.562 2.177 1.979
N 1.380 -1.047 0.326
H 1.172 -1.953 0.707
F 1.738 -4.789 -2.427
C -3.922 0.748 -1.007
C -2.242 1.926 0.381
H -3.098 2.153 1.017
O -0.328 0.521 0.383
H 1.916 -2.299 -2.534
H 1.615 2.140 0.308
C -0.882 3.455 1.350
F 1.849 -5.478 -0.389
H -0.835 2.994 -0.614
H -2.466 -0.764 1.559
C 0.897 0.130 0.979
F 3.605 -4.715 -1.377
H -1.558 3.976 2.025
O 1.964 -3.356 -0.744
H 3.461 -2.234 -1.653
H -4.689 0.928 -0.266
H -4.204 0.199 -1.894
C 2.377 -2.247 -1.550
O 2.152 0.103 -1.462
C 1.950 -0.954 -0.894
H 0.038 4.019 1.219
N -1.531 3.174 0.102

### C=C[C@@H]1C[C@@H]2SCN[C@H](C(C)(C)C)[C@H]2CS1, C13H23NS2

Rotational constants (GHz): 0.678, 0.287, 0.217

39
C=C[C@@H]1C[C@@H]2SCN[C@H](C(C)(C)C)[C@H]2CS1 C13H23NS2
C -1.092 -1.162 -0.305
H 1.881 0.204 3.615
H -2.502 -0.374 -4.217
S -2.397 -1.487 0.912
H -0.174 -1.866 -2.870
C 2.741 1.022 1.142
H 1.245 1.274 -1.029
C 0.783 2.592 1.393
H -0.676 -2.124 2.466
C -0.297 0.129 -0.025
H -0.650 -2.666 -5.071
C -1.374 -1.288 2.399
H 1.454 3.375 1.747
C 0.375 0.066 1.380
H -0.389 -2.004 -0.273
C -0.911 -1.059 -2.865
H 2.765 1.076 0.059
H -0.186 2.757 1.868
H 0.656 2.725 0.320
C -1.819 -1.180 -1.650
H -2.376 -2.119 -1.723
H -2.053 -1.941 -6.032
H -1.004 0.966 -0.029
H 3.148 0.054 1.438
H 0.963 -0.860 1.421
H 0.693 1.478 3.837
H 3.415 1.792 1.520
C 0.705 0.343 -1.160
S -0.020 0.519 -2.803
H -1.271 0.721 2.402
C 1.352 1.221 1.764
N -0.631 -0.064 2.437
H 2.383 1.898 3.528
H 1.439 -0.467 -1.180
C 1.583 1.198 3.281
H -2.548 -0.366 -1.671
C -1.696 -1.096 -4.136
C -1.456 -1.946 -5.132
H -2.058 -1.341 3.244

### CCc1cc(F)cc(S(C)(=O)=O)c1, C9H11FO2S

Rotational constants (GHz): 0.977, 0.491, 0.364

24
CCc1cc(F)cc(S(C)(=O)=O)c1 C9H11FO2S
H -3.091 1.928 2.559
H -2.716 0.321 1.931
H 0.758 -1.938 -4.056
H 0.299 -0.343 -3.390
H -1.413 -0.077 -0.717
O -1.099 -2.273 -1.939
O 1.189 -3.176 -1.538
C 0.559 -0.878 -0.508
H -0.990 2.825 1.555
H -1.694 1.039 3.172
C 0.945 1.015 1.459
C -2.281 1.257 2.280
S 0.312 -2.072 -1.788
H 2.570 -1.551 -0.083
F 3.113 0.185 1.780
C -0.281 0.963 0.798
C -1.403 1.881 1.196
H 1.130 1.744 2.236
H 1.946 -0.999 -3.106
H -2.010 2.109 0.319
C 0.894 -1.238 -3.233
C -0.468 0.004 -0.197
C 1.786 -0.845 0.147
C 1.945 0.118 1.124

### CN(Cn1nccn1)B(O)O, C4H9BN4O2

Rotational constants (GHz): 2.129, 0.770, 0.638

20
CN(Cn1nccn1)B(O)O C4H9BN4O2
H -1.678 1.081 -0.728
H 0.909 1.907 -1.036
O 0.085 -0.622 2.371
C -1.163 0.417 -0.039
N -0.454 -0.645 -2.135
N -0.415 -1.874 -0.264
N -0.104 1.097 0.628
O 1.294 1.399 2.553
C 0.038 -1.851 -2.429
H -0.218 -1.255 1.708
C 0.476 2.223 -0.085
H 0.386 -3.629 -1.098
H -1.871 0.007 0.677
C 0.065 -2.617 -1.263
B 0.425 0.600 1.857
N -0.714 -0.721 -0.843
H 1.255 2.665 0.526
H 1.633 0.935 3.320
H -0.281 2.983 -0.287
H 0.332 -2.100 -3.432

### C[C@@H]1CSC[C@@H](C(F)(F)F)[C@]2(P(C)C)CCCC[C@@H]2C1, C15H26F3PS

Rotational constants (GHz): 0.354, 0.278, 0.205

46
C[C@@H]1CSC[C@@H](C(F)(F)F)[C@]2(P(C)C)CCCC[C@@H]2C1 C15H26F3PS
H -0.178 -3.182 -0.724
H -0.784 -1.291 4.069
C -0.844 0.948 1.425
H -2.031 2.616 -0.552
C -0.875 1.851 -2.186
H 1.248 1.537 -2.081
P -0.040 -1.191 -2.126
H 1.678 0.784 0.738
F 3.889 -0.050 0.468
H 1.525 -2.898 -1.159
H -1.676 0.838 4.777
C 0.497 -2.837 -1.506
H 1.076 0.085 -3.868
C 1.577 -0.134 0.157
C -1.268 1.268 3.862
H -0.743 2.850 -2.603
H -1.022 1.174 -3.031
F 3.189 0.729 -1.404
H -0.228 1.543 4.051
H 2.422 -1.862 1.170
C -2.105 1.812 -1.290
C 0.321 0.072 -0.754
C -1.349 0.283 2.703
H -2.478 -0.297 -1.335
F 3.227 -1.394 -1.067
C -0.584 -1.002 3.037
H 0.714 -2.014 0.879
C -0.953 0.060 0.166
S 1.220 -0.892 2.911
H -3.051 0.486 0.128
H 2.269 -0.963 -3.078
H -3.006 2.009 -1.872
H 0.375 -3.518 -2.350
H -1.421 1.862 1.273
H -1.822 2.179 3.639
H -1.104 -0.973 0.494
H 0.174 1.278 1.625
H -0.898 -1.837 2.411
C -2.230 0.461 -0.594
H -2.397 -0.005 2.560
C 1.239 -0.890 -3.411
H 0.553 2.203 -0.624
C 0.389 1.467 -1.420
C 1.486 -1.308 1.165
H 1.069 -1.641 -4.184
C 2.955 -0.214 -0.486

### C[C@@H]1CSC[C@@H](C(F)(F)F)[C@]2(P(C)C)CCCC[C@H]2C1, C15H26F3PS

Rotational constants (GHz): 0.321, 0.300, 0.209

46
C[C@@H]1CSC[C@@H](C(F)(F)F)[C@]2(P(C)C)CCCC[C@H]2C1 C15H26F3PS
H -0.501 -0.348 -2.434
H -0.478 2.130 -2.380
C 1.078 0.858 1.318
C 0.184 -2.968 -1.221
H 3.019 0.941 2.194
H 1.336 -3.227 0.875
H -1.546 0.991 2.402
H -1.860 -1.257 -1.828
H 2.550 3.184 1.218
C 2.965 2.381 0.609
H -2.928 -2.648 -0.210
H 4.047 2.510 0.566
C 1.359 -2.143 0.785
H -1.212 2.176 0.574
H 0.712 1.737 1.855
H -3.607 -1.008 -0.286
H 2.948 0.016 -0.705
C 0.317 0.758 -0.025
H 4.345 0.104 0.333
C -3.120 -1.741 0.355
C -0.473 -0.572 -0.298
H 2.579 2.495 -0.406
H -2.984 0.023 2.685
C 3.266 -0.063 0.337
P -1.584 -1.123 1.155
H 0.845 -1.773 1.661
F 1.207 -3.832 -1.305
H -1.801 3.020 -1.640
C -0.492 2.048 -0.232
H -3.802 -1.994 1.168
C 0.625 -1.696 -0.503
C 2.600 1.015 1.187
S 3.129 -1.777 0.878
C -1.239 -0.388 -1.625
H -2.882 1.016 1.227
F -0.222 -2.772 -2.481
H 1.061 0.773 -0.833
F -0.809 -3.606 -0.583
H 0.211 2.879 -0.144
H 0.860 0.016 1.970
C -2.309 0.391 1.910
H -2.597 0.881 -2.684
H 1.355 -1.273 -1.199
C -1.210 2.106 -1.567
C -2.085 0.875 -1.720
H -2.860 0.882 -0.952